Deprotonation enthalpies (computed, isolated molecules, 298.15 K, machine-learned potential, ±0.5 kcal/mol):

FCC1CCN1:

{"ion_formed": "FCC1CC[N-]1", "atom": "N", "deprotonation_enthalpy_kcal_per_mol": 387.1}

O=S1(=O)CCC=C1Oc1ccccc1:

{"ion_formed": "O=S1(=O)[CH-]CC=C1Oc1ccccc1", "atom": "C", "deprotonation_enthalpy_kcal_per_mol": 366.1}